Calculated enthalpies of isomers (gas phase, 298.15 K)

C4H8F3NO2S (±2 kJ/mol):

| isomer | enthalpy above the lowest of these (kJ/mol) |
| --- | --- |
| CCS(=O)(=O)NCC(F)(F)F | 0 |
| C[S@@](=O)C[C@@](N)(O)C(F)(F)F | 37 |
| CS(=O)(=O)CNCC(F)(F)F | 40 |

C9H10F2O (±0.9 kJ/mol):

| isomer | enthalpy above the lowest of these (kJ/mol) |
| --- | --- |
| C=C/C=C(\C(=O)C(=C)C)C(F)F | 0 |
| C=C/C=C(/C(=O)C(=C)C)C(F)F | 1 |

C4H10ClN (±1.2 kJ/mol):

| isomer | enthalpy above the lowest of these (kJ/mol) |
| --- | --- |
| CC(C)(Cl)CN | 0 |
| CC[C@@H](Cl)CN | 14 |
| C[C@@H](Cl)CCN | 16 |
| C[C@@H](CN)CCl | 22 |
| CCCNCCl | 33 |
| CN(C)CCCl | 78 |

C8H14N2O2 (±0.9 kJ/mol):

| isomer | enthalpy above the lowest of these (kJ/mol) |
| --- | --- |
| C=C[C@@H](NC(C)=O)O/C=C\CN | 0 |
| C=C[C@@H](NC(C)=O)O/C=C/CN | 0 |